## Reaction energies, computed (gas phase, 298.15 K, from a machine-learned potential, ±4 kJ/mol)

reaction: type | ΔH (kJ/mol)
N#Cc1ccc(CC(=O)N=[N+]=[N-])cc1 + C#C → N#Cc1ccc(CC(=O)n2ccnn2)cc1: addition of acetylene to the azide | -254
N#Cc1ccc(CC(=O)N=[N+]=[N-])cc1 + [H][H] → N#Cc1ccc(CC(N)=O)cc1 + N#N: reduction of the azide with hydrogen | -349
N#Cc1ccc(CC(=O)N=[N+]=[N-])cc1 → N#Cc1ccc(CN=C=O)cc1 + N#N: rearrangement of the acyl azide to the isocyanate | -222
N#Cc1ccc(CC(=O)N=[N+]=[N-])cc1 + C → CC(=O)N=[N+]=[N-] + Cc1ccc(C#N)cc1: exchange of groups with methane | 2
N#Cc1ccc(CC(=O)N=[N+]=[N-])cc1 + ClCl → N#Cc1ccc(CC(=O)N=[N+]=[N-])c(Cl)c1 + Cl: chlorination of the aromatic ring | -120
N#Cc1ccc(CC(=O)N=[N+]=[N-])cc1 + ClCl → N#Cc1ccc(C(Cl)C(=O)N=[N+]=[N-])cc1 + Cl: chlorination of a saturated carbon | -101
N#Cc1ccc(CC(=O)N=[N+]=[N-])cc1 + ClCl → N#Cc1ccc(CC(=O)N=[N+]=[N-])cc1Cl + Cl: chlorination of the aromatic ring | -113
N#Cc1ccc(CC(=O)N=[N+]=[N-])cc1 + O[N+](=O)[O-] → N#Cc1ccc(CC(=O)N=[N+]=[N-])cc1[N+](=O)[O-] + O: nitration of the aromatic ring with nitric acid | -96